## Calculated electron affinities of radicals (gas phase, 298.15 K, ±0.6 kcal/mol)

radical	anion	electron affinity (kcal/mol)
[CH2]C(=O)CC(N)CN(C)C	[CH2-]C(=O)CC(N)CN(C)C	46.5
CC(=O)[CH]C(N)CN(C)C	CC(=O)[CH-]C(N)CN(C)C	45.7
CC(=O)CC([NH])CN(C)C	CC(=O)CC([NH-])CN(C)C	30.0
C=CC=CC(=O)[CH]C(C)=O	C=CC=CC(=O)[CH-]C(C)=O	65.9
[CH2]C(=O)CC(=O)C=CC=C	C=CC=CC(=O)CC([CH2-])=O	52.4
CC(C)(C)c1cccc(C([O])=O)c1	CC(C)(C)c1cccc(C(=O)[O-])c1	82.8
N#Cc1ccc([CH]C(=O)NCC(N)=O)cc1	N#Cc1ccc([CH-]C(=O)NCC(N)=O)cc1	64.6
N#Cc1ccc(CC(=O)[N]CC(N)=O)cc1	N#Cc1ccc(CC(=O)[N-]CC(N)=O)cc1	86.6
N#Cc1ccc(CC(=O)N[CH]C(N)=O)cc1	N#Cc1ccc(CC(=O)N[CH-]C(N)=O)cc1	43.8
N#Cc1ccc(CC(=O)NCC([NH])=O)cc1	N#Cc1ccc(CC(=O)NCC([NH-])=O)cc1	84.7
[C]#Cc1ccc(-c2ccc(C#N)cc2)[nH]1	[C-]#Cc1ccc(-c2ccc(C#N)cc2)[nH]1	75.4
C#CC1=CC=C(c2ccc(C#N)cc2)[N]1	C#Cc1ccc(-c2ccc(C#N)cc2)[n-]1	69.7
C=Cc1snnc1OC=C[CH]C(=O)C12OCCCCC1CCCS2	C=Cc1snnc1OC=C[CH-]C(=O)C12OCCCCC1CCCS2	52.0
[CH2]C(=O)Nc1cc(N)cc(C2CC2)c1	[CH2-]C(=O)Nc1cc(N)cc(C2CC2)c1	43.3
CC(=O)[N]c1cc(N)cc(C2CC2)c1	CC(=O)[N-]c1cc(N)cc(C2CC2)c1	59.8
CC(=O)Nc1cc([NH])cc(C2CC2)c1	CC(=O)Nc1cc([NH-])cc(C2CC2)c1	45.4
[O]c1ccccc1C1CC1	[O-]c1ccccc1C1CC1	50.4
[CH2]C(=O)ON=CC=CCc1ccccc1	[CH2-]C(=O)ON=CC=CCc1ccccc1	46.5